Vibrations, calculated (gas phase, harmonic)

C=C/C=C(\Cl)C(=O)S, C5H5ClOS

Frequencies (harmonic, cm-1): 39, 122, 130, 190, 202, 310, 374, 385, 419, 424, 502, 662, 665, 682, 836, 930, 933, 954, 978, 1024, 1164, 1215, 1288, 1323, 1454, 1622, 1668, 1727, 2706, 3153, 3178, 3192, 3251
Zero-point energy: 2.337 eV
Entropy at 298.15 K (vibrations below 60 cm^-1 counted as 60): 390.3 J/(mol K)
Rotational constants (GHz): 2.601, 0.864, 0.649

CS(=O)(=O)c1ncsn1, C3H4N2O2S2

Frequencies (harmonic, cm-1): 37, 120, 166, 206, 296, 304, 319, 380, 508, 510, 554, 664, 726, 782, 814, 860, 876, 929, 979, 988, 1186, 1235, 1314, 1357, 1381, 1396, 1455, 1458, 1486, 3069, 3174, 3194, 3237
Zero-point energy: 2.229 eV
Entropy at 298.15 K (vibrations below 60 cm^-1 counted as 60): 384.0 J/(mol K)
Rotational constants (GHz): 2.882, 0.844, 0.752